Calculated enthalpies of isomers of C13H14OS (isolated molecules, 298.15 K, ±0.011 eV)

isomer: relative enthalpy (eV)
- C=C[C@@H](S/C=C\[C@H]1CO1)c1ccccc1: 0.020
- C=C[C@@H](S/C=C\[C@@H]1CO1)c1ccccc1: 0.000
- C=C[C@@H](S/C=C/[C@H]1CO1)c1ccccc1: 0.003
- C=C[C@@H](S/C=C/[C@@H]1CO1)c1ccccc1: 0.016